**Electron affinities of radicals (calculated, gas phase, 298.15 K, ±2 kJ/mol)**

radical	anion	electron affinity (kJ/mol)
[NH]Cc1cnc(O)cn1	[NH-]Cc1cnc(O)cn1	117.2
NCc1cnc([O])cn1	NCc1cnc([O-])cn1	285.2